Enthalpies of homolysis of COOCCCCl, calculated (gas phase, 298.15 K, some bonds left out, ±1.8 kJ/mol)

bond: radicals formed; enthalpy of homolysis (kJ/mol)
C-H: COOC[CH]CCl + hydrogen atom, [H]; 416
C-H: COOCC[CH]Cl + hydrogen atom, [H]; 411
C-C: [CH2]COOC + [CH2]Cl; 379
C-Cl: [CH2]CCOOC + chlorine atom, [Cl]; 357
C-O: CO[O] + [CH2]CCCl; 292
C-O: methyl radical, [CH3] + [O]OCCCCl; 281
O-O: methoxy radical, C[O] + [O]CCCCl; 162